## Calculated conformers (gas phase, atoms numbered as in the SMILES, hydrogens last, ±0.004 eV)

### [SiH3]C1=C[C@@H]([C@H]2CO2)C1

conformer: shape | ΔE (eV)
1: C3-C4-C5-C6 -156° | 0.000
2: C3-C4-C5-C6 -28° | 0.014
3: C3-C4-C5-C6 74° | 0.034

### [SiH3]C1=C[C@@H](S)C1

1: C3-C4-S5-H12 48° | 0.000
2: C3-C4-S5-H12 -77° | 0.041

### [SiH3]C1=C[C@@H](c2ccco2)C1

1: C3-C4-C5-C6 8° | 0.000
2: C3-C4-C5-C6 -134° | 0.002

### Br[C@@H]1C=CCC1

1: differs in other angles | 0.000
2: differs in other angles | 0.052

### Br[C@@H]1CCC=C1Oc1ccccc1

1: C5-C6-O7-C8 -11°; C6-O7-C8-C9 103° | 0.000
2: C5-C6-O7-C8 139°; C6-O7-C8-C9 142° | 0.032

### Br[C@@H]1CCC=C1c1cccs1

1: C5-C6-C7-C8 -177° | 0.000
2: C5-C6-C7-C8 -13° | 0.051
3: C5-C6-C7-C8 161° | 0.091